**Conformers, calculated (isolated molecules, atoms numbered as in the SMILES, hydrogens last, ±0.004 eV)**

C[S@@](=O)C[C@](O)(C#N)c1cccs1:

| conformer | shape | energy above the lowest (eV) |
| --- | --- | --- |
| 1 | C1-S2-C4-C5 -162°; S2-C4-C5-O6 65°; C4-C5-O6-H19 -44°; C4-C5-C9-C10 90°; hydrogen bond O6-H···O3 1.82 Å | 0.000 |
| 2 | C1-S2-C4-C5 -163°; S2-C4-C5-O6 66°; C4-C5-O6-H19 -44°; C4-C5-C9-C10 -103°; hydrogen bond O6-H···O3 1.83 Å | 0.037 |
| 3 | C1-S2-C4-C5 -82°; S2-C4-C5-O6 -58°; C4-C5-O6-H19 48°; C4-C5-C9-C10 -114°; hydrogen bond O6-H···O3 1.78 Å | 0.080 |

C[S@@](=O)C[C@@](O)(S)C#N:

| conformer | shape | energy above the lowest (eV) |
| --- | --- | --- |
| 1 | C1-S2-C4-C5 -162°; S2-C4-C5-O6 67°; C4-C5-O6-H15 -46°; C4-C5-S7-H16 -179°; hydrogen bond O6-H···O3 1.84 Å | 0.000 |
| 2 | C1-S2-C4-C5 -162°; S2-C4-C5-O6 65°; C4-C5-O6-H15 -43°; C4-C5-S7-H16 -69°; hydrogen bond O6-H···O3 1.81 Å | 0.016 |
| 3 | C1-S2-C4-C5 -163°; S2-C4-C5-O6 65°; C4-C5-O6-H15 -42°; C4-C5-S7-H16 76°; hydrogen bond O6-H···O3 1.81 Å | 0.022 |
| 4 | C1-S2-C4-C5 -173°; S2-C4-C5-O6 -50°; C4-C5-O6-H15 164°; C4-C5-S7-H16 -47° | 0.041 |
| 5 | C1-S2-C4-C5 -87°; S2-C4-C5-O6 -53°; C4-C5-O6-H15 50°; C4-C5-S7-H16 177°; hydrogen bond O6-H···O3 1.79 Å | 0.058 |